**Computed geometry (isolated molecules, Å, at the energy minimum)**

47
C14H28N2OSSi
H -0.082 3.587 2.337
C 1.426 -0.200 -3.241
H -0.045 -2.236 -0.711
C -1.087 -0.977 1.596
H -0.206 4.601 -0.470
C -2.322 -1.471 0.857
Si 0.193 2.269 0.253
H 2.384 0.226 -3.543
S 1.349 -2.956 1.069
C 1.919 -1.346 -0.984
H 2.462 1.575 1.002
C -0.501 0.401 -1.797
C 1.667 -1.512 -2.490
H 0.156 -4.006 2.796
H -0.883 -3.766 1.387
H -1.380 -0.072 2.136
H 2.485 2.140 -0.671
C 0.042 -0.550 0.632
H -0.080 1.867 2.700
C 2.059 2.321 0.315
H 2.391 3.301 0.665
H 0.833 -0.151 1.279
H 2.757 -1.986 -0.702
C -0.454 3.619 -0.875
C -0.522 0.599 -0.272
H -0.737 -0.635 -2.048
H -4.350 -1.493 1.049
N 0.770 0.800 -2.410
H 0.097 -1.579 3.283
H -3.540 -0.588 2.279
H 2.224 -0.322 -0.766
H -1.527 2.626 2.028
C -0.675 -2.017 2.648
N -3.506 -1.091 1.413
O -2.288 -2.169 -0.142
H -1.536 -2.246 3.282
C -0.137 -3.293 2.027
H 0.870 -0.425 -4.162
C -0.436 2.615 1.988
H -1.588 0.693 -0.023
H -1.540 3.566 -0.971
H 2.518 -2.006 -2.960
H -0.025 3.560 -1.876
H 0.820 -2.184 -2.633
C 0.702 -1.726 -0.109
H -1.316 0.998 -2.215
H 0.641 1.641 -2.953
SMILES: C[Si](C)(C)[C@H]1CNCCC[C@H]2SCC[C@H](C(N)=O)[C@@H]21

50
C17H28N2OSSi
H 1.142 -3.041 1.906
H 3.616 -1.165 0.292
H -1.714 0.774 -2.927
C -2.249 -2.057 -1.960
C -0.733 3.761 -0.445
H 1.275 1.400 -1.904
H -0.940 0.661 1.670
C 1.875 -2.651 1.204
C 0.091 0.667 1.287
H 3.054 0.342 1.029
H -2.867 1.853 1.071
H -1.195 -1.787 -3.812
H 2.506 -0.003 3.128
C -1.132 -2.118 -2.784
H -0.560 2.076 -3.222
H 0.959 -2.607 -2.919
H -3.146 0.574 -0.116
C 0.082 -2.583 -2.286
N 1.698 -1.252 1.052
H 1.131 -0.500 4.112
H -1.499 4.469 -0.767
C 0.181 -3.014 -0.963
C -2.153 -2.487 -0.639
H 2.104 -0.731 -1.483
C -1.463 1.806 -2.673
O 0.747 1.805 1.843
H 1.864 1.943 -0.346
H -2.270 2.447 -3.034
H 0.195 4.019 -0.958
C 0.061 0.769 -0.233
S 1.742 -3.596 -0.378
H -0.566 3.890 0.624
H 0.010 -1.283 2.196
C 1.428 1.090 -0.869
H -0.007 1.587 3.752
C 1.421 0.038 3.212
H -3.678 2.223 -0.447
H -3.021 -2.453 0.005
N 2.432 0.031 -0.901
C 0.941 1.487 3.211
H 1.659 2.193 3.622
H 2.870 -2.945 1.559
H -0.278 -0.205 -0.608
C 0.785 -0.564 1.930
C -2.882 1.627 0.004
H -3.187 -1.679 -2.342
C 2.756 -0.503 0.401
C -0.950 -2.977 -0.146
H -0.891 -3.334 0.873
Si -1.245 2.006 -0.825
SMILES: C[Si](C)(C)[C@H]1CNCN(CSc2ccccc2)[C@H]2CCO[C@H]21